# Calculated conformers (gas phase, atoms numbered as in the SMILES, hydrogens last, from a machine-learned potential, ±0.1 kcal/mol)

## C1C[C@H]2COCC[C@]23CCN[C@@H]3C1

conformer: shape | ΔE (kcal/mol)
- 1: C4 on C3 equatorial; C7 on C8 axial; C9 on C8 equatorial; N11 on C12 axial; C2 on C3 axial; C9 on C8 axial; C12 on C8 equatorial | 0.00
- 2: differs in other angles | 2.97
- 3: differs in other angles | 6.28
- 4: differs in other angles | 7.66

## C1C[C@H]2COCC[C@@]23CCN[C@H]3C1

- 1: C4 on C3 equatorial; C7 on C8 equatorial; C9 on C8 axial; N11 on C12 equatorial; C2 on C3 equatorial; C9 on C8 axial; C12 on C8 equatorial | 0.00
- 2: differs in other angles | 3.48
- 3: differs in other angles | 3.80
- 4: differs in other angles | 6.80